Reaction thermochemistry, calculated (gas phase, 298.15 K, from a machine-learned potential, ±4 kJ/mol)

reaction: reaction enthalpy (kJ/mol); ΔG (kJ/mol)
CNC1([N+](=O)[O-])CCC(CNC2CCCCCC2)CO1 + C → CNC1([N+](=O)[O-])CCC(C)CO1 + CNC1CCCCCC1: 16; 4